Enthalpies of isomers, calculated (isolated molecules, 298.15 K):

**C5H6BrN5O (±0.2 kcal/mol)**

isomer: enthalpy above the lowest of these (kcal/mol)
CN(/C(Br)=N\O)c1cnncn1: 1.6
CN(/C(Br)=N/O)c1cnncn1: 0.0

**C11H12N2OS (±0.7 kcal/mol)**

CSc1ccc2c(NC(C)=O)c[nH]c2c1: 4.1
CSc1cc2cccc(NC(C)=O)c2[nH]1: 0.0

**C7H14FNO3 (±0.5 kcal/mol)**

CO[C@@]1(F)CCC[C@@]1(CO)NO: 35.0
OC[C@@H]1CC[C@@H](F)OC[C@H]1NO: 37.8
COC(CCF)(NC(C)=O)OC: 0.0

**C9H15F2N (±0.5 kcal/mol)**

FC(F)[C@@H]1CC[C@H]2CCN[C@@H]2C1: 2.2
C=C[C@@H](N/C=C/C(F)F)C(C)C: 31.2
FC(F)[C@@H]1CC[C@@H]2CNCC[C@H]21: 3.2
FC(F)[C@@H]1C[C@H]2CCCC[C@@H]2N1: 0.0

**C5H6ClN (±0.17 kcal/mol)**

C/C(=C\C#N)CCl: 0.0
C/C(=C/C#N)CCl: 0.1

**C7H13NS (±0.4 kcal/mol)**

CS[C@@H]1C[N@@]1C1CCC1: 13.8
CS/C=C\[C@@H]1C[C@H]1CN: 0.0
C=CCS/C=C/N(C)C: 1.6

**C3H6ClNO (±0.16 kcal/mol)**

CO[N@@]1C[C@H]1Cl: 0.0
CO[N@@]1C[C@@H]1Cl: 0.0

**C6H9N (±0.17 kcal/mol)**

C#CC/C=N\CC: 3.7
C#CC/C=N/CC: 0.0